# Electron affinities of radicals (calculated, gas phase, 298.15 K, ±0.5 kcal/mol)

| radical | anion | electron affinity (kcal/mol) |
| --- | --- | --- |
| [NH]CNC(=O)OCO | [NH-]CNC(=O)OCO | 37.1 |
| NCNC(=O)OC[O] | NCNC(=O)OC[O-] | 72.9 |
| NC[N]C(=O)OCO | NC[N-]C(=O)OCO | 73.0 |
| CN(C)CNS(=O)(=O)[CH]n1nnnc1CO | CN(C)CNS(=O)(=O)[CH-]n1nnnc1CO | 73.2 |
| CN(C)CNS(=O)(=O)Cn1nnnc1C[O] | CN(C)CNS(=O)(=O)Cn1nnnc1C[O-] | 75.7 |
| CN(C)C[N]S(=O)(=O)Cn1nnnc1CO | CN(C)C[N-]S(=O)(=O)Cn1nnnc1CO | 95.7 |